Enthalpies of isomers (calculated, isolated molecules, 298.15 K)

C9H12N2O (±0.9 kJ/mol)

isomer: relative enthalpy (kJ/mol)
CCc1ccc(/C(C)=N\O)cn1: 9
CCc1ccc(/C(C)=N/O)cn1: 0

C9H16O2S2 (±1 kJ/mol)

OCO[C@@]12CCCS[C@H]1CCCS2: 0
OCO[C@@]12CCCS[C@@H]1CCCS2: 11

C7H9NS2 (±1.9 kJ/mol)

CSc1ccc(SC)nc1: 28
CSc1cc(N)cc(S)c1: 0
CSc1cncc(SC)c1: 41
CSc1cccc(SC)n1: 10
CSc1ccncc1SC: 34
CSc1ccnc(SC)c1: 18